Heats of reaction, calculated (isolated molecules, 298.15 K, machine-learned potential, ±0.6 kcal/mol)

reaction	type	heat of reaction (kcal/mol)
CC(=O)SCC1CCC1 + chlorine (ClCl) → O=C(CCl)SCC1CCC1 + hydrogen chloride (Cl)	chlorination of a saturated carbon	-22.9
CC(=O)SCCC#N + methane (C) → CCC#N + CSC(C)=O	exchange of groups with methane	2.3